Calculated conformers of O=C(O)NCc1ccccc1 (gas phase, atoms numbered as in the SMILES, hydrogens last, ±0.1 kcal/mol)

conformer: shape | relative energy (kcal/mol)
1: O1-C2-O3-H12 0°; O1-C2-N4-C5 11°; C2-N4-C5-C6 88°; N4-C5-C6-C7 -77° | 0.00
2: O1-C2-O3-H12 0°; O1-C2-N4-C5 7°; C2-N4-C5-C6 -172°; N4-C5-C6-C7 82° | 0.84
3: O1-C2-O3-H12 -1°; O1-C2-N4-C5 -168°; C2-N4-C5-C6 89°; N4-C5-C6-C7 99° | 2.02
4: O1-C2-O3-H12 1°; O1-C2-N4-C5 173°; C2-N4-C5-C6 171°; N4-C5-C6-C7 -70° | 2.08
5: O1-C2-O3-H12 169°; O1-C2-N4-C5 10°; C2-N4-C5-C6 89°; N4-C5-C6-C7 105° | 6.69